## Vibrations, computed (gas phase, harmonic)

### CSc1ncc(S(=O)(=O)c2csc(/C=N/O)n2)cc1N, C10H10N4O3S3

Harmonic vibrations (cm^-1): 18, 23, 32, 67, 77, 89, 102, 128, 152, 170, 175, 184, 199, 237, 260, 275, 288, 315, 324, 342, 366, 385, 398, 438, 453, 463, 488, 516, 548, 559, 587, 606, 621, 657, 684, 693, 716, 739, 748, 753, 805, 867, 907, 929, 933, 946, 960, 983, 993, 1024, 1086, 1106, 1126, 1152, 1196, 1245, 1251, 1271, 1308, 1314, 1318, 1360, 1387, 1418, 1442, 1464, 1474, 1481, 1498, 1534, 1597, 1622, 1670, 1672, 3065, 3163, 3164, 3172, 3194, 3206, 3267, 3544, 3655, 3832
Zero-point energy: 541.2 kJ/mol
Entropy at 298.15 K (vibrations below 60 cm^-1 counted as 60): 608.6 J/(mol K)
Rotational constants (GHz): 0.380, 0.142, 0.121

### CSc1ncc(S(=O)(=O)c2csc(/C=N\O)n2)cc1N, C10H10N4O3S3

Harmonic vibrations (cm^-1): 19, 24, 32, 60, 76, 96, 117, 130, 153, 172, 189, 196, 202, 243, 260, 262, 286, 317, 326, 351, 372, 394, 417, 455, 473, 488, 516, 539, 549, 570, 599, 616, 635, 660, 678, 689, 718, 748, 753, 806, 808, 872, 906, 907, 926, 932, 949, 962, 983, 994, 1086, 1109, 1126, 1152, 1196, 1245, 1258, 1309, 1310, 1314, 1330, 1360, 1367, 1387, 1442, 1460, 1464, 1474, 1481, 1502, 1597, 1622, 1670, 1685, 3065, 3164, 3172, 3194, 3206, 3212, 3264, 3543, 3654, 3838
Zero-point energy: 542.4 kJ/mol
Entropy at 298.15 K (vibrations below 60 cm^-1 counted as 60): 603.6 J/(mol K)
Rotational constants (GHz): 0.422, 0.140, 0.124

### O=C(O)CCCC1CC1, C7H12O2

Harmonic vibrations (cm^-1): 38, 44, 72, 134, 176, 254, 298, 379, 401, 523, 526, 623, 662, 760, 783, 812, 837, 856, 896, 934, 971, 1016, 1050, 1075, 1086, 1095, 1131, 1140, 1190, 1203, 1222, 1230, 1269, 1316, 1322, 1337, 1395, 1427, 1435, 1467, 1474, 1486, 1501, 1520, 1817, 3017, 3043, 3052, 3066, 3090, 3102, 3140, 3145, 3150, 3227, 3240, 3770
Zero-point energy: 479.9 kJ/mol
Entropy at 298.15 K (vibrations below 60 cm^-1 counted as 60): 408.5 J/(mol K)
Rotational constants (GHz): 3.799, 0.721, 0.673

### NC[C@H](COC(F)(F)F)C(=O)O, C5H8F3NO3

Harmonic vibrations (cm^-1): 16, 52, 72, 96, 146, 165, 217, 250, 298, 312, 354, 418, 440, 457, 570, 596, 627, 640, 701, 735, 820, 885, 901, 930, 970, 1042, 1066, 1075, 1097, 1155, 1197, 1202, 1232, 1272, 1285, 1312, 1314, 1358, 1371, 1427, 1445, 1499, 1524, 1528, 1658, 1823, 3030, 3052, 3080, 3101, 3156, 3302, 3509, 3594
Zero-point energy: 391.0 kJ/mol
Entropy at 298.15 K (vibrations below 60 cm^-1 counted as 60): 454.4 J/(mol K)
Rotational constants (GHz): 1.715, 0.451, 0.388